Conformers (calculated, isolated molecules, atoms numbered as in the SMILES, hydrogens last, ±0.4 kJ/mol):

CC(C)[C@@H](c1nc[nH]c1S(=O)(=O)Nc1cnn[nH]1)[C@H](O)NN

conformer: shape | energy above the lowest (kJ/mol)
1: C1-C2-C4-C5 147°; C2-C4-C5-N6 76°; N8-C9-S10-O11 -2°; C9-S10-N13-C14 -62°; S10-N13-C14-C15 -80°; hydrogen bond N18-H···O20 1.83 Å | 0.0
2: C1-C2-C4-C5 62°; C2-C4-C5-N6 49°; N8-C9-S10-O11 81°; C9-S10-N13-C14 69°; S10-N13-C14-C15 18°; hydrogen bond O20-H···N6 2.17 Å | 6.6
3: C1-C2-C4-C5 178°; C2-C4-C5-N6 -106°; N8-C9-S10-O11 162°; C9-S10-N13-C14 64°; S10-N13-C14-C15 -122°; hydrogen bond N13-H···O20 1.92 Å | 7.0
4: C1-C2-C4-C5 -72°; C2-C4-C5-N6 62°; N8-C9-S10-O11 -14°; C9-S10-N13-C14 172°; S10-N13-C14-C15 135°; hydrogen bond N13-H···O20 1.92 Å | 17.4
5: C1-C2-C4-C5 174°; C2-C4-C5-N6 60°; N8-C9-S10-O11 -4°; C9-S10-N13-C14 -58°; S10-N13-C14-C15 124°; hydrogen bond N21-H···N6 2.28 Å | 23.8

CN(C)CNC(=O)[C@@H](N)C(F)(F)F

1: C1-N2-C4-N5 63°; N2-C4-N5-C6 98°; C4-N5-C6-O7 1°; N5-C6-C8-N9 19°; C6-C8-N9-H24 -166° | 0.0
2: C1-N2-C4-N5 71°; N2-C4-N5-C6 -108°; C4-N5-C6-O7 -3°; N5-C6-C8-N9 15°; C6-C8-N9-H24 75° | 4.1
3: C1-N2-C4-N5 -70°; N2-C4-N5-C6 109°; C4-N5-C6-O7 1°; N5-C6-C8-N9 154°; C6-C8-N9-H24 38° | 4.5
4: C1-N2-C4-N5 -69°; N2-C4-N5-C6 108°; C4-N5-C6-O7 5°; N5-C6-C8-N9 -22°; C6-C8-N9-H24 -69° | 4.9
5: C1-N2-C4-N5 173°; N2-C4-N5-C6 -68°; C4-N5-C6-O7 174°; N5-C6-C8-N9 145°; C6-C8-N9-H24 46° | 13.6

CSCC(=O)C(=O)CB(O)O

1: C1-S2-C3-C4 -73°; S2-C3-C4-O5 99°; C3-C4-C6-O7 -32°; C4-C6-C8-B9 77°; C6-C8-B9-O10 126°; hydrogen bond O11-H···O5 1.88 Å | 0.0
2: C1-S2-C3-C4 -72°; S2-C3-C4-O5 98°; C3-C4-C6-O7 -26°; C4-C6-C8-B9 -79°; C6-C8-B9-O10 5° | 2.1
3: C1-S2-C3-C4 -73°; S2-C3-C4-O5 97°; C3-C4-C6-O7 -28°; C4-C6-C8-B9 79°; C6-C8-B9-O10 119°; hydrogen bond O11-H···O5 1.92 Å | 10.3

CC[C@@H]1CO[C@@H](S)[C@@H](NCC[C@@H]2CSN[C@@]2(N)F)[C@@H]1/C=N\O

1: C1-C2-C3-C4 -65°; O5-C6-S7-H32 -179°; C6-C8-N9-C10 -153°; C8-N9-C10-C11 178°; N9-C10-C11-C12 175°; C2 on C3 equatorial; S7 on C6 equatorial; N9 on C8 axial; C20 on C19 axial | 0.0
2: C1-C2-C3-C4 50°; O5-C6-S7-H32 -65°; C6-C8-N9-C10 -60°; C8-N9-C10-C11 -146°; N9-C10-C11-C12 -71°; C2 on C3 axial; S7 on C6 axial; N9 on C8 equatorial; C20 on C19 equatorial; hydrogen bond N17-H···N9 2.28 Å | 0.4
3: C1-C2-C3-C4 -67°; O5-C6-S7-H32 -64°; C6-C8-N9-C10 -100°; C8-N9-C10-C11 -63°; N9-C10-C11-C12 -49°; C2 on C3 equatorial; S7 on C6 equatorial; N9 on C8 axial; C20 on C19 axial | 0.9
4: C1-C2-C3-C4 -173°; O5-C6-S7-H32 116°; C6-C8-N9-C10 -70°; C8-N9-C10-C11 -164°; N9-C10-C11-C12 -70° | 7.3
5: C1-C2-C3-C4 -64°; O5-C6-S7-H32 68°; C6-C8-N9-C10 -110°; C8-N9-C10-C11 -177°; N9-C10-C11-C12 -170°; C2 on C3 equatorial; S7 on C6 equatorial; N9 on C8 axial; C20 on C19 axial | 9.2

CC[C@@H]1CO[C@@H](S)[C@H](NCC[C@@H]2CSN[C@]2(N)F)[C@@H]1/C=N/O

1: C1-C2-C3-C4 -67°; O5-C6-S7-H32 96°; C6-C8-N9-C10 -66°; C8-N9-C10-C11 167°; N9-C10-C11-C12 -68°; C2 on C3 equatorial; S7 on C6 equatorial; N9 on C8 equatorial; C20 on C19 axial | 0.0
2: C1-C2-C3-C4 -68°; O5-C6-S7-H32 62°; C6-C8-N9-C10 160°; C8-N9-C10-C11 115°; N9-C10-C11-C12 74°; C2 on C3 equatorial; S7 on C6 equatorial; N9 on C8 equatorial; C20 on C19 axial; hydrogen bond N15-H···N9 2.01 Å | 0.5
3: C1-C2-C3-C4 178°; O5-C6-S7-H32 -77°; C6-C8-N9-C10 167°; C8-N9-C10-C11 180°; N9-C10-C11-C12 -62°; C2 on C3 equatorial; S7 on C6 equatorial; N9 on C8 equatorial; C20 on C19 axial | 4.2
4: C1-C2-C3-C4 -76°; O5-C6-S7-H32 -58°; C6-C8-N9-C10 170°; C8-N9-C10-C11 -51°; N9-C10-C11-C12 -164°; C2 on C3 axial; S7 on C6 axial; N9 on C8 axial; C20 on C19 equatorial; hydrogen bond N17-H···O22 2.15 Å | 6.7

C=Cc1cccc(CCCc2ccnc3nonc23)c1

1: C1-C2-C3-C4 22°; C6-C7-C8-C9 -119°; C7-C8-C9-C10 58°; C8-C9-C10-C11 -77°; C9-C10-C11-C12 122° | 0.0
2: C1-C2-C3-C4 167°; C6-C7-C8-C9 64°; C7-C8-C9-C10 75°; C8-C9-C10-C11 -61°; C9-C10-C11-C12 123° | 0.2
3: C1-C2-C3-C4 -14°; C6-C7-C8-C9 60°; C7-C8-C9-C10 54°; C8-C9-C10-C11 58°; C9-C10-C11-C12 -118° | 4.9
4: C1-C2-C3-C4 -1°; C6-C7-C8-C9 118°; C7-C8-C9-C10 -57°; C8-C9-C10-C11 -59°; C9-C10-C11-C12 120° | 5.7
5: C1-C2-C3-C4 -12°; C6-C7-C8-C9 123°; C7-C8-C9-C10 -55°; C8-C9-C10-C11 -57°; C9-C10-C11-C12 118° | 5.9